Conformers, calculated (isolated molecules, atoms numbered as in the SMILES, hydrogens last, ±0.1 kcal/mol):

N[C@@](O)([SiH3])C[C@@H]1CO1:

conformer,shape,ΔE (kcal/mol)
1,H9-N1-C2-O3 60°; N1-C2-O3-H11 -79°; N1-C2-C5-C6 53°; C2-C5-C6-C7 125°; hydrogen bond O3-H···O8 2.03 Å,0.00
2,H9-N1-C2-O3 61°; N1-C2-O3-H11 164°; N1-C2-C5-C6 176°; C2-C5-C6-C7 137°,1.01
3,H9-N1-C2-O3 -53°; N1-C2-O3-H11 -78°; N1-C2-C5-C6 54°; C2-C5-C6-C7 134°; hydrogen bond O3-H···O8 2.02 Å,1.90
4,H9-N1-C2-O3 -166°; N1-C2-O3-H11 42°; N1-C2-C5-C6 179°; C2-C5-C6-C7 150°,2.26
5,H9-N1-C2-O3 56°; N1-C2-O3-H11 60°; N1-C2-C5-C6 59°; C2-C5-C6-C7 -97°,2.31

N[C@@](O)([SiH3])CCC(=O)O:

conformer,shape,ΔE (kcal/mol)
1,H10-N1-C2-O3 69°; N1-C2-O3-H12 -79°; N1-C2-C5-C6 170°; C2-C5-C6-C7 -82°; C5-C6-C7-O8 -1°; hydrogen bond O3-H···O8 2.07 Å,0.00
2,H10-N1-C2-O3 52°; N1-C2-O3-H12 63°; N1-C2-C5-C6 -59°; C2-C5-C6-C7 -84°; C5-C6-C7-O8 1°,1.73
3,H10-N1-C2-O3 -70°; N1-C2-O3-H12 -58°; N1-C2-C5-C6 164°; C2-C5-C6-C7 -78°; C5-C6-C7-O8 -20°,1.98
4,H10-N1-C2-O3 -53°; N1-C2-O3-H12 -75°; N1-C2-C5-C6 33°; C2-C5-C6-C7 63°; C5-C6-C7-O8 0°; hydrogen bond O3-H···O8 1.84 Å,2.12
5,H10-N1-C2-O3 60°; N1-C2-O3-H12 -51°; N1-C2-C5-C6 92°; C2-C5-C6-C7 -60°; C5-C6-C7-O8 73°; hydrogen bond N1-H···O8 2.27 Å; hydrogen bond O3-H···O8 2.15 Å,2.53

N[C@@](O)([SiH3])CCO:

conformer,shape,ΔE (kcal/mol)
1,H8-N1-C2-O3 -55°; N1-C2-O3-H10 -160°; N1-C2-C5-C6 -172°; C2-C5-C6-O7 -60°; C5-C6-O7-H18 172°; hydrogen bond O3-H···O7 1.93 Å,0.00
2,H8-N1-C2-O3 -67°; N1-C2-O3-H10 62°; N1-C2-C5-C6 -65°; C2-C5-C6-O7 65°; C5-C6-O7-H18 -43°; hydrogen bond O7-H···N1 2.02 Å,0.22
3,H8-N1-C2-O3 156°; N1-C2-O3-H10 -34°; N1-C2-C5-C6 174°; C2-C5-C6-O7 -68°; C5-C6-O7-H18 46°; hydrogen bond O7-H···O3 1.99 Å,1.10
4,H8-N1-C2-O3 -179°; N1-C2-O3-H10 -53°; N1-C2-C5-C6 60°; C2-C5-C6-O7 -70°; C5-C6-O7-H18 52°; hydrogen bond O7-H···N1 2.05 Å,1.34

N[C@@](O)([SiH3])COc1ccccc1:

conformer,shape,ΔE (kcal/mol)
1,H13-N1-C2-O3 -64°; N1-C2-O3-H15 -167°; N1-C2-C5-O6 178°; C2-C5-O6-C7 -178°; C5-O6-C7-C8 -3°,0.00
2,H13-N1-C2-O3 -51°; N1-C2-O3-H15 -73°; N1-C2-C5-O6 64°; C2-C5-O6-C7 177°; C5-O6-C7-C8 -179°,0.19
3,H13-N1-C2-O3 -77°; N1-C2-O3-H15 -35°; N1-C2-C5-O6 -64°; C2-C5-O6-C7 179°; C5-O6-C7-C8 1°,1.56
4,H13-N1-C2-O3 64°; N1-C2-O3-H15 48°; N1-C2-C5-O6 -67°; C2-C5-O6-C7 180°; C5-O6-C7-C8 0°,1.81
5,H13-N1-C2-O3 -62°; N1-C2-O3-H15 54°; N1-C2-C5-O6 53°; C2-C5-O6-C7 180°; C5-O6-C7-C8 1°,3.31